Bonds broken and formed, computed (isolated molecules, 298.15 K, bond dissociation enthalpies in kcal/mol, ±0.5 kcal/mol)

CN(C)c1nc(C=O)co1 + [H][H] → CN(C)c1ncco1 + C=O
Broken: C-C in CN(C)c1nc(C=O)co1 104.7, H-H in [H][H] 104.1
Formed: C-H in CN(C)c1ncco1 118.5, C-H in C=O 88.1
ΔH = 208.8 - 206.6 = 2.2 kcal/mol